**Calculated geometry of CC(=O)C1CCC1, C6H10O (isolated molecules, Å, at the energy minimum)**

Rotational constants (GHz): 5.255, 1.893, 1.569

17
C6H10O
C 0.2846 -2.4539 0.0722
C 0.5765 -1.1527 -0.6316
O 0.9058 -1.1138 -1.7976
C 0.3952 0.0933 0.1900
C -1.0785 0.5429 0.4181
C -0.6009 2.0001 0.2381
C 0.6666 1.4600 -0.4596
H 1.0592 -2.6389 0.8176
H -0.6653 -2.3928 0.6034
H 0.2652 -3.2713 -0.6417
H 0.9016 -0.0186 1.1505
H -1.7088 0.2260 -0.4127
H -1.5518 0.2671 1.3572
H -1.2430 2.6726 -0.3248
H -0.3638 2.4543 1.1987
H 1.6157 1.9417 -0.2400
H 0.5415 1.3841 -1.5378